Electron affinities of radicals, computed (isolated molecules, 298.15 K, ±0.5 kcal/mol)

radical	anion	electron affinity (kcal/mol)
[CH2]C(=O)OCC(C)C=C	C=CC(C)COC([CH2-])=O	42.7
C=CC(C)[CH]S(C)(=O)=O	C=CC(C)[CH-]S(C)(=O)=O	49.7
[CH2]S(=O)(=O)CC(C)C=C	C=CC(C)CS([CH2-])(=O)=O	52.5
[CH2]C(=O)C(C)CC=C	C=CCC(C)C([CH2-])=O	46.3
C=CC[C](C)C(N)=O	C=CC[C-](C)C(N)=O	32.3
C=CCC(C)C([NH])=O	C=CCC(C)C([NH-])=O	67.1